One bond to hydrogen stretched or pressed, computed positions (pm) and forces (nN, ±0.014). Atoms in the order of the SMILES, hydrogens last

molecule	bond	relaxed length (pm)	length (pm)	force on H, away from its neighbour (nN)	energy above the relaxed shape (zJ)
CC(=O)CC[C@H](CO)[N+](=O)[O-]	C4–H15	109.4	100.6	5.810	23
OC/C=C/C=N\CF	O1–H9	95.9	88.3	8.285	29
C/N=C(\C=O)CC(C)(C)C	C6–H15	108.9	100.2	6.012	24
CC#C[C@H]1C=CCC[C@H]1B(O)O	O12–H25	96.0	84.4	14.492	73
CC#CC/C=C\S(C)(=O)=O	C8–H19	108.6	95.6	10.411	60
NC/C=C\C=C\c1ccccc1	C2–H16	109.2	131.1	-6.174	83
C=C[C@H]([SiH3])OC(=O)Cc1ccc([N+](=O)[O-])cc1	C1–H18	108.2	99.6	6.207	25

**CC(=O)CC[C@H](CO)[N+](=O)[O-]**

22
positions, forces
C 269.1 -15.7 125.8 0.042 -0.032 0.000
C 169.9 4.3 14.7 -0.097 0.153 0.009
O 175.2 101.4 -58.3 0.031 -0.012 0.011
C 65.4 -103.8 -1.4 -2.727 4.544 1.287
C -40.4 -76.9 -107.8 -0.032 0.082 0.049
C -159.3 7.7 -62.8 -0.010 -0.024 0.010
C -125.6 148.7 -15.5 0.017 0.009 0.003
O -71.6 222.5 -122.3 -0.015 -0.015 0.006
N -230.4 -68.1 45.6 0.009 0.023 -0.010
O -306.6 -157.0 11.1 -0.010 -0.006 -0.017
O -204.6 -39.4 161.9 -0.001 -0.001 0.003
H 345.8 60.9 121.7 -0.010 -0.006 -0.002
H 217.0 -10.8 221.5 -0.009 0.008 -0.001
H 314.2 -114.7 118.9 -0.010 0.010 0.004
H 115.8 -187.7 -24.8 2.890 -4.850 -1.372
H 21.2 -123.3 96.6 -0.062 0.107 0.043
H -79.8 -171.6 -144.4 0.012 -0.014 0.002
H 5.0 -25.8 -192.6 -0.009 0.010 -0.014
H -230.9 13.1 -144.3 -0.015 0.004 -0.007
H -217.1 198.4 16.1 -0.009 0.002 0.010
H -58.6 145.7 70.4 0.003 -0.003 -0.007
H 21.8 199.0 -127.6 0.008 0.003 -0.009

**OC/C=C/C=N\CF**

16
positions, forces
O -125.7 210.3 -142.2 5.798 5.591 -1.311
C -69.5 250.2 -19.3 0.096 0.152 -0.069
C -0.3 140.9 55.6 -0.001 -0.076 -0.038
C 12.3 14.8 12.5 0.005 0.016 0.005
C 81.8 -82.9 96.8 0.001 0.095 0.047
N 103.1 -207.4 81.2 0.011 -0.074 -0.026
C 61.5 -287.1 -27.6 0.020 -0.021 -0.009
F -15.7 -225.3 -126.2 -0.003 0.006 -0.006
H -187.9 149.8 -125.9 -5.871 -5.677 1.399
H -144.9 295.8 45.9 -0.006 -0.013 -0.028
H 2.4 328.7 -43.2 -0.007 -0.003 0.035
H 41.1 168.7 152.1 -0.007 0.011 -0.001
H -26.6 -14.8 -83.5 -0.002 -0.010 0.002
H 122.4 -40.8 188.8 -0.014 -0.012 -0.023
H 1.7 -369.4 11.3 0.003 0.004 0.001
H 150.2 -326.2 -77.5 -0.017 0.014 0.020

**C/N=C(\C=O)CC(C)(C)C**

25
positions, forces
C -265.2 -165.2 130.2 0.013 -0.024 0.046
N -126.7 -145.3 90.5 0.033 0.007 -0.010
C -64.3 -36.0 112.2 -0.086 0.126 0.027
C -125.9 85.2 177.1 0.041 0.006 0.003
O -59.3 174.4 224.5 -0.029 -0.028 -0.007
C 79.7 -23.8 71.3 -2.348 5.185 -0.378
C 101.2 28.9 -72.3 -0.076 0.130 0.029
C 251.2 49.4 -91.5 0.010 -0.009 -0.019
C 50.8 -73.0 -174.0 0.020 -0.014 -0.010
C 29.3 161.9 -93.5 0.029 -0.011 -0.040
H -304.7 -95.4 203.9 0.007 -0.002 -0.008
H -327.5 -162.1 40.9 -0.009 0.005 -0.030
H -273.3 -265.7 171.1 0.003 0.011 -0.006
H -235.5 91.3 178.6 -0.017 0.012 0.000
H 121.4 -114.6 78.7 2.504 -5.450 0.413
H 129.7 43.6 141.0 -0.068 0.059 -0.037
H 289.5 124.4 -22.2 -0.003 -0.003 0.004
H 272.5 83.0 -193.1 -0.002 -0.014 0.021
H 305.6 -43.7 -74.6 0.001 0.017 -0.004
H 104.0 -167.7 -163.6 -0.009 -0.011 -0.006
H 66.9 -35.8 -275.3 0.001 -0.007 0.005
H -55.5 -93.2 -161.3 -0.003 0.003 0.000
H 52.8 201.6 -192.3 -0.013 0.000 -0.003
H -79.1 150.1 -88.1 -0.006 -0.001 -0.003
H 59.0 235.5 -18.8 0.008 0.011 0.013

**CC#C[C@H]1C=CCC[C@H]1B(O)O**

25
positions, forces
C 261.3 -85.4 311.4 0.007 -0.019 0.001
C 203.9 -45.6 183.2 -0.020 0.004 -0.013
C 156.0 -12.2 77.6 -0.012 -0.010 0.017
C 93.0 27.7 -48.7 0.061 0.013 -0.043
C 63.7 -93.3 -134.9 -0.020 -0.006 -0.018
C -44.9 -103.4 -212.0 0.039 0.037 0.029
C -148.7 4.3 -223.9 -0.044 -0.031 0.051
C -102.2 135.3 -160.9 0.004 0.037 -0.016
C -34.1 111.5 -25.1 -0.030 -0.093 0.005
B -136.3 47.7 78.3 -0.215 0.164 0.199
O -212.3 133.5 152.2 0.052 -0.026 -0.046
O -158.5 -86.1 94.1 -8.240 8.233 8.212
H 299.7 1.2 364.9 0.004 0.012 0.009
H 343.3 -155.5 297.0 -0.002 0.002 -0.005
H 186.1 -133.4 373.8 0.001 0.003 0.000
H 165.1 90.1 -103.0 -0.026 -0.014 0.020
H 136.2 -173.7 -132.5 -0.011 0.013 0.002
H -59.6 -193.7 -270.1 0.000 -0.020 -0.010
H -172.7 19.6 -329.2 -0.013 0.012 -0.032
H -241.5 -30.0 -176.8 0.033 0.014 -0.018
H -30.7 183.7 -228.1 -0.010 -0.014 0.022
H -186.5 203.6 -149.3 0.013 -0.013 -0.002
H -3.9 208.1 15.9 -0.001 0.012 0.012
H -274.0 85.8 208.3 0.004 0.004 -0.006
H -108.7 -133.0 44.6 8.425 -8.314 -8.367

**CC#CC/C=C\S(C)(=O)=O**

20
positions, forces
C 6.1 -349.9 -127.7 -0.025 -0.017 0.007
C -50.3 -229.1 -68.1 0.043 -0.074 -0.043
C -98.5 -129.7 -19.7 -0.029 0.075 0.039
C -152.8 -7.9 41.1 -0.038 0.007 0.014
C -68.7 33.2 158.9 -0.025 -0.046 -0.029
C 12.9 138.2 167.2 0.035 0.047 -0.032
S 40.7 255.4 38.3 -0.199 -0.059 -0.160
C 142.2 166.4 -75.8 -8.543 2.511 -4.575
O 119.2 360.7 95.2 0.064 0.021 0.030
O -82.9 285.3 -28.0 -0.005 0.030 0.043
H 26.3 -424.7 -51.3 -0.003 0.007 -0.008
H 99.5 -327.8 -179.1 0.011 0.011 -0.005
H -63.1 -392.8 -199.9 0.010 0.009 0.013
H -158.8 72.3 -32.2 0.004 -0.016 0.010
H -254.5 -27.2 75.9 0.036 0.003 -0.010
H -73.4 -32.9 244.7 -0.004 0.008 0.012
H 71.7 158.6 255.4 0.011 0.002 0.025
H 161.4 234.9 -158.2 -0.133 0.004 -0.032
H 223.8 142.2 -32.3 8.886 -2.634 4.742
H 88.4 78.4 -110.6 -0.094 0.110 -0.043

**NC/C=C\C=C\c1ccccc1**

25
positions, forces
N 71.5 452.4 -15.3 0.270 0.055 -0.366
C 116.9 337.8 -94.7 2.162 1.969 -4.214
C 216.6 250.6 -24.6 0.110 0.222 -0.266
C 198.4 123.6 16.0 -0.069 0.008 -0.066
C 79.3 43.3 -3.1 -0.037 0.082 -0.046
C 70.5 -83.4 41.2 0.042 -0.074 0.031
C -44.4 -173.0 28.7 -0.040 0.027 -0.018
C -37.5 -299.8 87.1 -0.036 -0.034 -0.003
C -144.2 -388.6 79.2 -0.008 0.039 -0.020
C -260.3 -351.9 12.2 0.011 -0.064 0.038
C -268.4 -226.1 -47.0 0.026 0.067 -0.013
C -161.8 -137.7 -39.1 -0.021 -0.043 0.011
H 150.1 512.5 6.5 -0.049 -0.032 -0.021
H 35.8 419.6 73.6 -0.020 -0.100 0.003
H 29.1 280.9 -124.6 0.126 0.125 -0.252
H 169.8 385.1 -204.9 -2.517 -2.265 5.163
H 311.6 297.7 -1.5 -0.011 0.008 0.013
H 279.7 74.9 68.6 0.009 0.014 0.019
H -5.0 88.2 -54.0 0.017 -0.015 0.006
H 156.6 -125.3 92.5 -0.007 0.003 -0.001
H 52.6 -328.7 139.5 0.025 -0.007 0.016
H -136.7 -486.0 125.4 0.002 -0.002 0.003
H -343.6 -420.5 6.1 0.015 0.018 -0.012
H -358.1 -196.8 -99.7 -0.004 -0.011 -0.002
H -170.2 -40.8 -86.2 0.001 0.015 0.000

**C=C[C@H]([SiH3])OC(=O)Cc1ccc([N+](=O)[O-])cc1**

30
positions, forces
C 170.0 -102.8 -75.2 2.873 -3.694 -3.631
C 150.8 -100.7 -207.0 0.099 -0.097 -0.077
C 59.7 -6.8 -279.4 0.004 -0.054 0.013
Si 156.7 131.1 -365.7 0.009 0.021 -0.006
O -30.6 59.8 -188.4 0.025 -0.008 0.024
C -142.0 -9.2 -156.2 -0.008 0.083 0.049
O -174.2 -113.4 -206.1 -0.014 -0.064 -0.030
C -217.0 60.9 -45.2 -0.025 -0.048 0.007
C -147.5 32.3 85.6 -0.005 0.029 -0.024
C -153.4 -95.8 140.7 -0.010 -0.031 -0.024
C -85.3 -125.7 257.7 0.002 -0.019 0.020
C -11.5 -25.4 318.6 0.000 -0.023 0.024
N 61.4 -56.3 442.3 -0.010 -0.029 -0.032
O 124.5 34.2 494.9 0.021 0.042 0.020
O 54.7 -170.6 484.9 -0.015 -0.011 0.005
C -3.8 102.8 266.9 0.009 0.036 -0.023
C -72.3 130.8 149.3 0.016 -0.007 0.010
H 121.3 -40.9 -14.3 -3.038 3.859 3.795
H 238.7 -173.1 -30.7 0.046 -0.057 -0.091
H 205.5 -169.2 -270.8 -0.015 0.025 -0.024
H 0.7 -62.7 -352.3 0.007 0.012 0.005
H 64.7 214.6 -445.1 0.000 -0.005 0.004
H 224.0 212.5 -263.0 -0.005 -0.003 -0.008
H 256.5 68.3 -454.2 0.002 0.001 -0.004
H -318.6 22.1 -44.6 0.034 0.008 0.003
H -218.7 167.9 -64.3 0.000 0.027 -0.015
H -210.5 -172.9 90.5 0.007 0.018 0.011
H -88.3 -224.2 301.6 0.002 0.005 -0.001
H 54.9 177.6 317.7 -0.006 -0.008 -0.003
H -66.5 229.9 106.5 -0.004 -0.006 0.004